**Conformers of O=C(O)CNS(=O)(=O)CO (computed, isolated molecules, atoms numbered as in the SMILES, hydrogens last, ±0.004 eV)**

conformer,shape,relative energy (eV)
1,O1-C2-O3-H11 0°; O1-C2-C4-N5 14°; C2-C4-N5-S6 85°; C4-N5-S6-O7 -144°; N5-S6-C9-O10 68°,0.000
2,O1-C2-O3-H11 -3°; O1-C2-C4-N5 119°; C2-C4-N5-S6 -89°; C4-N5-S6-O7 178°; N5-S6-C9-O10 60°,0.021
3,O1-C2-O3-H11 0°; O1-C2-C4-N5 -1°; C2-C4-N5-S6 98°; C4-N5-S6-O7 40°; N5-S6-C9-O10 169°,0.050
4,O1-C2-O3-H11 -1°; O1-C2-C4-N5 153°; C2-C4-N5-S6 -170°; C4-N5-S6-O7 45°; N5-S6-C9-O10 -62°,0.056
5,O1-C2-O3-H11 -1°; O1-C2-C4-N5 157°; C2-C4-N5-S6 -161°; C4-N5-S6-O7 172°; N5-S6-C9-O10 64°,0.065